## Reaction thermochemistry, calculated (isolated molecules, 298.15 K, ±0.6 to 1.3 kcal/mol)

reaction: ΔH (kcal/mol)
COC(=O)N1CCC(OC)CC1=O + chlorine (ClCl) = COC(=O)N1CC(Cl)C(OC)CC1=O + hydrogen chloride (Cl): -28.4
COC(=O)N1CCC(OC)CC1=O + water (O) = methanol (CO) + COC1CCN(C(=O)O)C(=O)C1: -3.6
COC(=O)N1CCC(OC)CC1=O + chlorine (ClCl) = COC1CCN(C(=O)OCCl)C(=O)C1 + hydrogen chloride (Cl): -27.9
CC(=O)OC(O)C(=O)OCc1ccccc1 + chlorine (ClCl) = CC(=O)OC(O)(Cl)C(=O)OCc1ccccc1 + hydrogen chloride (Cl): -28.4
CC(=O)OC(O)C(=O)OCc1ccccc1 + chlorine (ClCl) = CC(=O)OC(O)C(=O)OCc1cccc(Cl)c1 + hydrogen chloride (Cl): -29.5
CC(=O)OC(O)C(=O)OCc1ccccc1 + water (O) = acetic acid (CC(=O)O) + O=C(OCc1ccccc1)C(O)O: 1.1
CC(=O)OC(O)C(=O)OCc1ccccc1 + nitric acid (O[N+](=O)[O-]) = CC(=O)OC(O)C(=O)OCc1ccc([N+](=O)[O-])cc1 + water (O): -30.5
CC(=O)OC(O)C(=O)OCc1ccccc1 + chlorine (ClCl) = CC(=O)OC(O)C(=O)OCc1ccccc1Cl + hydrogen chloride (Cl): -29.1
CC(=O)OC(O)C(=O)OCc1ccccc1 = CC(=O)OC(=O)C(=O)OCc1ccccc1 + hydrogen ([H][H]): 18.6
CC(=O)OC(O)C(=O)OCc1ccccc1 + chlorine (ClCl) = O=C(CCl)OC(O)C(=O)OCc1ccccc1 + hydrogen chloride (Cl): -22.8
CC(=O)OC(O)C(=O)OCc1ccccc1 + water (O) = CC(=O)OC(O)C(=O)O + benzyl alcohol (OCc1ccccc1): 3.9
CC(C#N)NC(=O)c1ccccc1 + water (O) = CC(NC(=O)c1ccccc1)C(N)=O: -23.0
CC(C#N)NC(=O)c1ccccc1 + nitric acid (O[N+](=O)[O-]) = CC(C#N)NC(=O)c1ccc([N+](=O)[O-])cc1 + water (O): -28.8
CC(C#N)NC(=O)c1ccccc1 + chlorine (ClCl) = N#CC(CCl)NC(=O)c1ccccc1 + hydrogen chloride (Cl): -26.8
CC(C#N)NC(=O)c1ccccc1 + chlorine (ClCl) = CC(C#N)NC(=O)c1cccc(Cl)c1 + hydrogen chloride (Cl): -28.7
CC(C#N)NC(=O)c1ccccc1 + nitric acid (O[N+](=O)[O-]) = CC(C#N)NC(=O)c1cccc([N+](=O)[O-])c1 + water (O): -29.0
CC(C#N)NC(=O)c1ccccc1 + methane (C) = hydrogen cyanide (C#N) + CC(C)NC(=O)c1ccccc1: 5.3
CC(C#N)NC(=O)c1ccccc1 + water (O) = CC(N)C#N + benzoic acid (O=C(O)c1ccccc1): 2.9
CC(C#N)NC(=O)c1ccccc1 + chlorine (ClCl) = CC(Cl)(C#N)NC(=O)c1ccccc1 + hydrogen chloride (Cl): -24.0
Cc1nc(N=CC2CCNCC(NN)CN2)cc2ccccc12 + chlorine (ClCl) = Cc1nc(N=CC2CC(Cl)NCC(NN)CN2)cc2ccccc12 + hydrogen chloride (Cl): -36.4
Cc1nc(N=CC2CCNCC(NN)CN2)cc2ccccc12 + chlorine (ClCl) = Cc1nc(N=CC2CCNCC(Cl)(NN)CN2)cc2ccccc12 + hydrogen chloride (Cl): -37.9
Cc1nc(N=CC2CCNCC(NN)CN2)cc2ccccc12 + nitric acid (O[N+](=O)[O-]) = Cc1nc(N=CC2CCNCC(NN)CN2)cc2cccc([N+](=O)[O-])c12 + water (O): -20.9
Cc1nc(N=CC2CCNCC(NN)CN2)cc2ccccc12 + methane (C) = C=Nc1cc2ccccc2c(C)n1 + CC1CCNCC(NN)CN1: 9.4
Cc1nc(N=CC2CCNCC(NN)CN2)cc2ccccc12 + hydrogen ([H][H]) = Cc1nc(NCC2CCNCC(NN)CN2)cc2ccccc12: -25.3
Cc1nc(N=CC2CCNCC(NN)CN2)cc2ccccc12 + chlorine (ClCl) = Cc1nc(N=CC2CCNCC(NN)CN2)cc2cccc(Cl)c12 + hydrogen chloride (Cl): -23.6
Cc1nc(N=CC2CCNCC(NN)CN2)cc2ccccc12 + nitric acid (O[N+](=O)[O-]) = Cc1nc(N=CC2CCNCC(NN)CN2)cc2cc([N+](=O)[O-])ccc12 + water (O): -28.3
Cc1nc(N=CC2CCNCC(NN)CN2)cc2ccccc12 + chlorine (ClCl) = Cc1nc(N=CC2CCNCC(NN)CN2)c(Cl)c2ccccc12 + hydrogen chloride (Cl): -25.8
CC(CCl)c1ccccc1 + chlorine (ClCl) = CC(CCl)c1ccc(Cl)cc1 + hydrogen chloride (Cl): -29.3
CC(CCl)c1ccccc1 + chlorine (ClCl) = CC(CCl)c1ccccc1Cl + hydrogen chloride (Cl): -29.3
CC(CCl)c1ccccc1 + nitric acid (O[N+](=O)[O-]) = CC(CCl)c1cccc([N+](=O)[O-])c1 + water (O): -30.5
CC(CCl)c1ccccc1 + chlorine (ClCl) = CC(Cl)(CCl)c1ccccc1 + hydrogen chloride (Cl): -29.8
CC(CCl)c1ccccc1 + nitric acid (O[N+](=O)[O-]) = CC(CCl)c1ccc([N+](=O)[O-])cc1 + water (O): -30.3
CC(CCl)c1ccccc1 = isopropenylbenzene (C=C(C)c1ccccc1) + hydrogen chloride (Cl): 12.2
CC(CCl)c1ccccc1 + water (O) = CC(CO)c1ccccc1 + hydrogen chloride (Cl): 5.4
CC(CCl)c1ccccc1 + chlorine (ClCl) = CC(c1ccccc1)C(Cl)Cl + hydrogen chloride (Cl): -26.9
CCc1cc(O)ccc1C1CC1 + chlorine (ClCl) = CCc1cc(O)c(Cl)cc1C1CC1 + hydrogen chloride (Cl): -31.1
CCc1cc(O)ccc1C1CC1 + chlorine (ClCl) = CCc1c(C2CC2)ccc(O)c1Cl + hydrogen chloride (Cl): -31.2
CCc1cc(O)ccc1C1CC1 + chlorine (ClCl) = CCc1cc(O)ccc1C1(Cl)CC1 + hydrogen chloride (Cl): -29.6
CCc1cc(O)ccc1C1CC1 + nitric acid (O[N+](=O)[O-]) = CCc1c(C2CC2)ccc(O)c1[N+](=O)[O-] + water (O): -29.9
CCc1cc(O)ccc1C1CC1 + hydrogen ([H][H]) = CCCc1ccc(O)cc1CC: -35.9
CCc1cc(O)ccc1C1CC1 + chlorine (ClCl) = CC(Cl)c1cc(O)ccc1C1CC1 + hydrogen chloride (Cl): -30.0
CCc1cc(O)ccc1C1CC1 + hydrogen ([H][H]) = CCc1cc(O)ccc1C(C)C: -36.0
CCc1cc(O)ccc1C1CC1 + nitric acid (O[N+](=O)[O-]) = CCc1cc(O)c([N+](=O)[O-])cc1C1CC1 + water (O): -35.2